Effects of one substituent (computed, isolated molecules, 298.15 K, ±1.8 kJ/mol)

Deprotonation enthalpy

substituent: molecule | product | deprotonation enthalpy (kJ/mol)
formyl: O=CCCCCl | O=C[CH-]CCCl | 1488.4
acetyl: CC(=O)CCCCl | CC(=O)[CH-]CCCl | 1499.6
methylsulfonyl: CS(=O)(=O)CCCCl | CS(=O)(=O)[CH-]CCCl | 1504.9
carboxy: O=C(O)CCCCl | O=C(O)[CH-]CCCl | 1507.8
methoxycarbonyl: COC(=O)CCCCl | COC(=O)[CH-]CCCl | 1519.7

Exchange of chlorine for hydroxyl with O

substituent: molecule | product | reaction enthalpy (kJ/mol)
hydroxy: OC(Cl)CCc1ccc(Cl)cc1 | OC(O)CCc1ccc(Cl)cc1 + Cl | 1.9
methylthio: CSC(Cl)CCc1ccc(Cl)cc1 | CSC(O)CCc1ccc(Cl)cc1 + Cl | 14.0
carboxymethyl: O=C(O)CC(Cl)CCc1ccc(Cl)cc1 | O=C(O)CC(O)CCc1ccc(Cl)cc1 + Cl | 21.4
methyl: CC(Cl)CCc1ccc(Cl)cc1 | CC(O)CCc1ccc(Cl)cc1 + Cl | 24.2
H: ClCCCc1ccc(Cl)cc1 | OCCCc1ccc(Cl)cc1 + Cl | 27.8

Proton affinity

substituent: molecule | product | proton affinity (kJ/mol)
trifluoromethyl: FC(F)(F)c1ccon1 | FC(F)(F)c1cco[nH+]1 | 802.5
mercapto: Sc1ccon1 | Sc1cco[nH+]1 | 851.6
methylthio: CSc1ccon1 | CSc1cco[nH+]1 | 870.1
ethyl: CCc1ccon1 | CCc1cco[nH+]1 | 875.9
acetoxy: CC(=O)Oc1ccon1 | CC(=O)Oc1cco[nH+]1 | 880.7